Tautomers, computed (gas phase, 298.15 K, machine-learned potential, ±2 kJ/mol)

tautomer A,tautomer B,ΔH (A to B) (kJ/mol),ΔG (A to B) (kJ/mol)
N=C(C=[N+]([O-])O)OCc1cccs1,N=C(C[N+](=O)[O-])OCc1cccs1,-32,-31
C#CCN=C(O)OCC,C#CCNC(=O)OCC,-79,-79